Conformers (computed, gas phase, atoms numbered as in the SMILES, hydrogens last, from a machine-learned potential, ±0.4 kJ/mol):

C=C[C@H]1C[N@]1OC(F)(F)F:

conformer	shape	energy above the lowest (kJ/mol)
1	C1-C2-C3-C4 -77°; C4-N5-O6-C7 168°; N5-O6-C7-F8 59°	0.0
2	C1-C2-C3-C4 -75°; C4-N5-O6-C7 -178°; N5-O6-C7-F8 179°	0.1
3	C1-C2-C3-C4 30°; C4-N5-O6-C7 -177°; N5-O6-C7-F8 60°	0.9

C=C[C@H]1CN1[N+](=O)[O-]:

conformer	shape	energy above the lowest (kJ/mol)
1	C1-C2-C3-C4 146°; C4-N5-N6-O7 -130°	0.0
2	C1-C2-C3-C4 -79°; C4-N5-N6-O7 54°	1.4
3	C1-C2-C3-C4 153°; C4-N5-N6-O7 -38°	2.2
4	C1-C2-C3-C4 33°; C4-N5-N6-O7 56°	3.7
5	C1-C2-C3-C4 24°; C4-N5-N6-O7 143°	4.7

C=C[C@H]1CN1c1ccccc1:

conformer	shape	energy above the lowest (kJ/mol)
1	C1-C2-C3-C4 143°; C4-N5-C6-C7 50°	0.0
2	C1-C2-C3-C4 -76°; C4-N5-C6-C7 -132°	1.2
3	C1-C2-C3-C4 150°; C4-N5-C6-C7 140°	3.4
4	C1-C2-C3-C4 25°; C4-N5-C6-C7 141°	12.9
5	C1-C2-C3-C4 146°; C4-N5-C6-C7 -30°	13.4

C=CC[C@H]1C[N@@]1Br:

conformer	shape	energy above the lowest (kJ/mol)
1	C1-C2-C3-C4 -117°; C2-C3-C4-C5 -152°	0.0
2	C1-C2-C3-C4 9°; C2-C3-C4-C5 -154°	0.3
3	C1-C2-C3-C4 -8°; C2-C3-C4-C5 93°	2.3
4	C1-C2-C3-C4 123°; C2-C3-C4-C5 -157°	2.9
5	C1-C2-C3-C4 115°; C2-C3-C4-C5 4°	8.6

C=CC[C@H]1CN1C(=O)OC:

conformer	shape	energy above the lowest (kJ/mol)
1	C1-C2-C3-C4 -124°; C2-C3-C4-C5 -148°; C5-N6-C7-O8 42°; N6-C7-O9-C10 -176°	0.0
2	C1-C2-C3-C4 -112°; C2-C3-C4-C5 -7°; C5-N6-C7-O8 135°; N6-C7-O9-C10 -176°	4.9
3	C1-C2-C3-C4 110°; C2-C3-C4-C5 -20°; C5-N6-C7-O8 132°; N6-C7-O9-C10 -174°	8.0
4	C1-C2-C3-C4 3°; C2-C3-C4-C5 -153°; C5-N6-C7-O8 -33°; N6-C7-O9-C10 180°	14.7

C=CC[C@H]1C[N@]1C1CC1:

conformer	shape	energy above the lowest (kJ/mol)
1	C1-C2-C3-C4 -120°; C2-C3-C4-C5 -148°; C5-N6-C7-C8 112°	0.0
2	C1-C2-C3-C4 7°; C2-C3-C4-C5 -153°; C5-N6-C7-C8 178°	1.1
3	C1-C2-C3-C4 118°; C2-C3-C4-C5 87°; C5-N6-C7-C8 -179°	1.8
4	C1-C2-C3-C4 -4°; C2-C3-C4-C5 89°; C5-N6-C7-C8 -178°	3.0
5	C1-C2-C3-C4 -118°; C2-C3-C4-C5 88°; C5-N6-C7-C8 -179°	3.1